Conformers of Cc1ccc([C@@H](O)/C=C/C(=O)C2CCC2)cc1 (computed, isolated molecules, atoms numbered as in the SMILES, hydrogens last, from a machine-learned potential, ±0.004 eV):

conformer: shape | energy above the lowest (eV)
1: C4-C5-C6-O7 124°; C5-C6-O7-H24 -47°; C5-C6-C8-C9 -120°; C8-C9-C10-O11 180°; C9-C10-C12-C13 177° | 0.000
2: C4-C5-C6-O7 -57°; C5-C6-O7-H24 -48°; C5-C6-C8-C9 -121°; C8-C9-C10-O11 -4°; C9-C10-C12-C13 175° | 0.003
3: C4-C5-C6-O7 -59°; C5-C6-O7-H24 -47°; C5-C6-C8-C9 -120°; C8-C9-C10-O11 -2°; C9-C10-C12-C13 180° | 0.006
4: C4-C5-C6-O7 -56°; C5-C6-O7-H24 -48°; C5-C6-C8-C9 -121°; C8-C9-C10-O11 175°; C9-C10-C12-C13 178° | 0.020
5: C4-C5-C6-O7 158°; C5-C6-O7-H24 177°; C5-C6-C8-C9 118°; C8-C9-C10-O11 176°; C9-C10-C12-C13 80° | 0.028